## Computed isomers (gas phase, 298.15 K)

### C7H15FSi (±0.008 eV)

| isomer | enthalpy above the lowest of these (eV) |
| --- | --- |
| C[Si](C)(C)[C@H]1C[C@@H]1CF | 0.000 |
| C[Si](C)(C)[C@H]1C[C@H]1CF | 0.058 |

### C8H9F3N4 (±0.03 eV)

| isomer | enthalpy above the lowest of these (eV) |
| --- | --- |
| NNc1cc2c(c(C(F)(F)F)c1)NCN2 | 0.000 |
| C=C[C@H](F)N(C)c1nncnc1C(F)F | 1.480 |

### C7H14OSi (±0.008 eV)

| isomer | enthalpy above the lowest of these (eV) |
| --- | --- |
| CO[C@H]1C=CCC[C@H]1[SiH3] | 0.000 |
| CO[C@H]1C=CCC[C@@H]1[SiH3] | 0.042 |